## Computed effects of one substituent (isolated molecules, 298.15 K, ±0.6 kcal/mol)

### Bond dissociation enthalpy

| substituent | molecule | product | bond dissociation enthalpy (kcal/mol) |
| --- | --- | --- | --- |
| 4-(trifluoromethyl)phenyl | C=CCCC(=C=O)c1ccc(C(F)(F)F)cc1 | [CH2]CC=C + O=C=[C]c1ccc(C(F)(F)F)cc1 | 86.6 |
| oxiranyl | C=CCCC(=C=O)C1CO1 | [CH2]CC=C + O=C=[C]C1CO1 | 90.0 |
| difluoromethyl | C=CCCC(=C=O)C(F)F | [CH2]CC=C + O=C=[C]C(F)F | 96.5 |
| H | C=CCCC=C=O | [CH2]CC=C + [CH]=C=O | 92.4 |
| methoxymethyl | C=CCCC(=C=O)COC | [CH2]CC=C + COC[C]=C=O | 91.5 |
| fluoro | C=CCCC(F)=C=O | [CH2]CC=C + O=C=[C]F | 93.8 |

### Deprotonation enthalpy

| substituent | molecule | product | deprotonation enthalpy (kcal/mol) |
| --- | --- | --- | --- |
| methoxycarbonyl | COC(=O)CCC(C)C(C)=O | COC(=O)[CH-]CC(C)C(C)=O | 364.1 |
| formyl | CC(=O)C(C)CCC=O | CC(=O)C(C)C[CH-]C=O | 355.5 |
| cyano | CC(=O)C(C)CCC#N | CC(=O)C(C)C[CH-]C#N | 368.6 |
| carboxy | CC(=O)C(C)CCC(=O)O | CC(=O)C(C)C[CH-]C(=O)O | 360.0 |
| carbamoyl | CC(=O)C(C)CCC(N)=O | CC(=O)C(C)C[CH-]C(N)=O | 368.9 |
| nitro | CC(=O)C(C)CC[N+](=O)[O-] | CC(=O)C(C)C[CH-][N+](=O)[O-] | 349.1 |
| methylsulfonyl | CC(=O)C(C)CCS(C)(=O)=O | CC(=O)C(C)C[CH-]S(C)(=O)=O | 362.5 |
| acetyl | CC(=O)CCC(C)C(C)=O | CC(=O)[CH-]CC(C)C(C)=O | 358.1 |